Calculated conformers (isolated molecules, atoms numbered as in the SMILES, hydrogens last, machine-learned potential, ±0.1 kcal/mol)

CN[C@]1(P(C)C)N[C@@H](C(F)(F)F)CCCO1:

conformer,shape,relative energy (kcal/mol)
1,C1-N2-C3-P4 -53°; N2-C3-P4-C5 -64°; N7-C8-C9-F10 179°,0.00
2,C1-N2-C3-P4 179°; N2-C3-P4-C5 40°; N7-C8-C9-F10 64°,1.47
3,C1-N2-C3-P4 70°; N2-C3-P4-C5 160°; N7-C8-C9-F10 -177°,1.73
4,C1-N2-C3-P4 -73°; N2-C3-P4-C5 -72°; N7-C8-C9-F10 61°,2.77
5,C1-N2-C3-P4 -135°; N2-C3-P4-C5 163°; N7-C8-C9-F10 -59°,4.60

CN[C@]1([P@](C)C[N+](=O)[O-])CCC[C@H]1Oc1ccc[nH]1:

conformer,shape,relative energy (kcal/mol)
1,C1-N2-C3-P4 69°; N2-C3-P4-C5 -168°; C3-P4-C6-N7 -87°; P4-C6-N7-O8 -108°; C12-C13-O14-C15 -79°; hydrogen bond N2-H···O9 2.18 Å,0.00
2,C1-N2-C3-P4 79°; N2-C3-P4-C5 -178°; C3-P4-C6-N7 68°; P4-C6-N7-O8 70°; C12-C13-O14-C15 -75°; hydrogen bond N19-H···O8 2.29 Å,0.56
3,C1-N2-C3-P4 91°; N2-C3-P4-C5 -76°; C3-P4-C6-N7 46°; P4-C6-N7-O8 -123°; C12-C13-O14-C15 -73°; hydrogen bond N19-H···O8 2.28 Å,1.23
4,C1-N2-C3-P4 155°; N2-C3-P4-C5 -74°; C3-P4-C6-N7 47°; P4-C6-N7-O8 59°; C12-C13-O14-C15 -75°; hydrogen bond N19-H···O9 2.22 Å,2.03
5,C1-N2-C3-P4 147°; N2-C3-P4-C5 44°; C3-P4-C6-N7 50°; P4-C6-N7-O8 75°; C12-C13-O14-C15 -81°,2.77